# Bonds broken and formed (calculated, isolated molecules, 298.15 K, bond dissociation enthalpies in kJ/mol, ±2 kJ/mol)

CC(C)(C)C1CC([N+](=O)[O-])CO1 + [H][H] (hydrogen) → CC(C)(C)C1CCCO1 + O=[NH+][O-]: ΔH -17 kJ/mol
  broken: C-N in CC(C)(C)C1CC([N+](=O)[O-])CO1 252, H-H in [H][H] (hydrogen) 435
  formed: C-H in CC(C)(C)C1CCCO1 410, N-H in O=[NH+][O-] 294